**Electron affinities of radicals (computed, gas phase, 298.15 K, ±0.02 eV)**

| radical | anion | electron affinity (eV) |
| --- | --- | --- |
| C=CC1CC([S])CO1 | C=CC1CC([S-])CO1 | 2.405 |
| C=CC1COC(C[NH])C1 | C=CC1COC(C[NH-])C1 | 0.958 |